Computed bond dissociation enthalpy by substituent (gas phase, 298.15 K, machine-learned potential, ±2 kJ/mol):

substituent	molecule	product	bond dissociation enthalpy (kJ/mol)
isopropyl	CC(C)c1cc2cccc(C=O)c2[nH]1	CC(C)c1cc2[c]ccc(C=O)c2[nH]1 + [H]	472
cyclopropyl	O=Cc1cccc2cc(C3CC3)[nH]c12	O=Cc1cc[c]c2cc(C3CC3)[nH]c12 + [H]	472
ethyl	CCc1cc2cccc(C=O)c2[nH]1	CCc1cc2[c]ccc(C=O)c2[nH]1 + [H]	472
phenyl	O=Cc1cccc2cc(-c3ccccc3)[nH]c12	O=Cc1cc[c]c2cc(-c3ccccc3)[nH]c12 + [H]	473
methoxycarbonyl	COC(=O)c1cc2cccc(C=O)c2[nH]1	COC(=O)c1cc2[c]ccc(C=O)c2[nH]1 + [H]	474
carboxy	O=Cc1cccc2cc(C(=O)O)[nH]c12	O=Cc1cc[c]c2cc(C(=O)O)[nH]c12 + [H]	474
trifluoromethyl	O=Cc1cccc2cc(C(F)(F)F)[nH]c12	O=Cc1cc[c]c2cc(C(F)(F)F)[nH]c12 + [H]	474
methylsulfonyl	CS(=O)(=O)c1cc2cccc(C=O)c2[nH]1	CS(=O)(=O)c1cc2[c]ccc(C=O)c2[nH]1 + [H]	475

substituent	molecule	product	bond dissociation enthalpy (kJ/mol)
tert-butyl	CC(=O)c1cccc2ccc(C(C)(C)C)cc12	CC(=O)c1cccc2ccc(C(C)(C)C)[c]c12 + [H]	459
cyclopropyl	CC(=O)c1cccc2ccc(C3CC3)cc12	CC(=O)c1cccc2ccc(C3CC3)[c]c12 + [H]	462
mercapto	CC(=O)c1cccc2ccc(S)cc12	CC(=O)c1cccc2ccc(S)[c]c12 + [H]	465
ethyl	CCc1ccc2cccc(C(C)=O)c2c1	CCc1[c]c2c(C(C)=O)cccc2cc1 + [H]	466
methyl	CC(=O)c1cccc2ccc(C)cc12	CC(=O)c1cccc2ccc(C)[c]c12 + [H]	466
acetamido	CC(=O)Nc1ccc2cccc(C(C)=O)c2c1	CC(=O)Nc1[c]c2c(C(C)=O)cccc2cc1 + [H]	466
amino	CC(=O)c1cccc2ccc(N)cc12	CC(=O)c1cccc2ccc(N)[c]c12 + [H]	468
formyl	CC(=O)c1cccc2ccc(C=O)cc12	CC(=O)c1cccc2ccc(C=O)[c]c12 + [H]	468

substituent	molecule	product	bond dissociation enthalpy (kJ/mol)
ethynyl	C#CCC(O)CCN	C#C[CH2] + NCC[CH]O	310
formyl	NCCC(O)CC=O	NCC[CH]O + [CH2]C=O	326
acetyl	CC(=O)CC(O)CCN	[CH2]C(C)=O + NCC[CH]O	334
cyclopropyl	NCCC(O)CC1CC1	NCC[CH]O + [CH2]C1CC1	342
tert-butyl	CC(C)(C)CC(O)CCN	[CH2]C(C)(C)C + NCC[CH]O	350
ethyl	CCCC(O)CCN	[CH2]CC + NCC[CH]O	354
benzyl	NCCC(O)CCc1ccccc1	NCC[CH]O + [CH2]Cc1ccccc1	355
aminomethyl	NCCC(O)CCN	[CH2]CN + NCC[CH]O	358